**Geometry and vibrations, computed (isolated molecules, Å, at the energy minimum)**

CO[C@H]1CC[C@H]2CC[C@H](F)[C@H]2C1, C10H17FO

Vibrational wavenumbers, cm⁻¹: 58, 87, 102, 126, 179, 206, 246, 293, 304, 318, 393, 416, 468, 482, 540, 594, 638, 769, 783, 801, 836, 893, 898, 935, 953, 971, 974, 1021, 1026, 1047, 1084, 1087, 1109, 1119, 1147, 1160, 1182, 1185, 1207, 1224, 1244, 1252, 1268, 1279, 1291, 1316, 1331, 1336, 1342, 1366, 1374, 1377, 1393, 1403, 1404, 1414, 1480, 1482, 1490, 1494, 1502, 1504, 1517, 1520, 2953, 3000, 3022, 3034, 3039, 3050, 3059, 3061, 3062, 3070, 3070, 3086, 3089, 3092, 3103, 3126, 3138
Zero-point energy: 7.085 eV
Entropy at 298.15 K (vibrations below 60 cm^-1 counted as 60): 438.0 J/(mol K)
Rotational constants (GHz): 1.900, 0.552, 0.501

29
CO[C@H]1CC[C@H]2CC[C@H](F)[C@H]2C1
H 0.8466 1.9602 -0.7585
H 1.4140 -1.7288 -1.0383
C -3.0705 -1.7172 -1.5057
H -1.0771 1.0073 0.5532
H -2.9351 -2.7096 -1.0641
C 1.5780 0.0896 0.0825
H 2.5609 1.9768 -0.4033
C -0.8483 -0.0280 0.8222
H 0.3919 2.8083 1.3542
C -1.1626 -0.8937 -0.3820
H -4.1329 -1.5156 -1.6080
C 1.2669 2.1602 1.3690
C 0.6127 -0.1660 1.2487
C 1.2023 -0.6661 -1.1871
C 0.9898 0.9291 2.2286
H 0.7723 -1.1478 1.6989
H -0.5018 0.5237 -1.8255
C -0.2713 -0.5096 -1.5551
H 2.0835 2.7260 1.8122
O -2.5394 -0.7166 -0.6676
H -0.9841 -1.9492 -0.1253
H -0.4958 -1.1262 -2.4259
H -1.5109 -0.2980 1.6454
C 1.5965 1.6242 -0.0422
H -2.6148 -1.7105 -2.4985
H 1.8327 -0.3387 -2.0161
H 0.2508 1.0944 3.0122
H 2.5704 -0.2344 0.4019
F 2.1753 0.5563 2.8741

CO[C@H]1CC[C@H]2CC[C@H](F)[C@@H]2C1, C10H17FO

Vibrational wavenumbers, cm⁻¹: 47, 79, 98, 112, 198, 201, 251, 310, 326, 363, 384, 416, 421, 517, 545, 595, 679, 738, 787, 813, 842, 874, 890, 920, 941, 956, 976, 998, 1028, 1058, 1071, 1102, 1119, 1130, 1148, 1158, 1177, 1184, 1188, 1223, 1237, 1260, 1266, 1282, 1309, 1320, 1331, 1337, 1349, 1364, 1376, 1386, 1389, 1398, 1410, 1419, 1475, 1480, 1485, 1490, 1495, 1508, 1509, 1520, 2984, 2998, 3000, 3018, 3027, 3034, 3042, 3050, 3058, 3070, 3075, 3086, 3090, 3099, 3101, 3124, 3134
Zero-point energy: 7.083 eV
Entropy at 298.15 K (vibrations below 60 cm^-1 counted as 60): 437.4 J/(mol K)
Rotational constants (GHz): 1.738, 0.617, 0.551

29
CO[C@H]1CC[C@H]2CC[C@H](F)[C@@H]2C1
C -1.6543 0.1227 0.7401
C -1.3040 -1.3462 0.4925
H -2.1886 -1.8938 0.1662
C 3.0060 0.6418 -0.4328
C 2.0336 1.3619 0.5096
C -0.1628 -1.5054 -0.5133
H 1.3607 -1.1389 0.9374
H -3.4112 -0.6999 -1.1747
C 0.6858 0.7438 0.2032
C -0.4380 0.9153 1.2059
C -3.4042 0.3398 -0.8392
H 0.0768 -2.5626 -0.6426
H -1.0079 -1.7807 1.4515
O -2.1221 0.7638 -0.4414
H 1.9203 -0.4627 -1.9684
H -3.7085 0.9743 -1.6671
H -0.7199 1.9627 1.3213
C 2.2594 -0.6157 -0.9415
H -0.1201 0.5415 2.1808
H -4.1245 0.4485 -0.0221
C 1.0425 -0.7238 -0.0265
H 3.9047 0.3908 0.1274
H -0.4755 -1.1191 -1.4875
F 2.3838 1.0667 1.8358
H 2.0596 2.4475 0.4273
H 2.8853 -1.5063 -0.9319
H 3.3020 1.2953 -1.2516
H -2.4431 0.1800 1.5011
H 0.3640 1.1584 -0.7596

CO[C@H]1CC[C@H]2CC[C@@H](F)[C@@H]2C1, C10H17FO

Vibrational wavenumbers, cm⁻¹: 47, 54, 98, 112, 202, 223, 230, 273, 338, 369, 411, 434, 458, 490, 516, 540, 605, 696, 775, 826, 849, 867, 918, 928, 958, 962, 993, 1018, 1063, 1069, 1088, 1106, 1125, 1127, 1144, 1166, 1183, 1188, 1189, 1229, 1239, 1244, 1263, 1279, 1310, 1319, 1326, 1345, 1349, 1360, 1379, 1384, 1392, 1399, 1412, 1432, 1477, 1480, 1490, 1491, 1498, 1509, 1514, 1520, 2969, 2982, 2998, 3018, 3028, 3036, 3037, 3048, 3050, 3060, 3073, 3083, 3087, 3095, 3101, 3125, 3135
Zero-point energy: 7.080 eV
Entropy at 298.15 K (vibrations below 60 cm^-1 counted as 60): 440.5 J/(mol K)
Rotational constants (GHz): 1.375, 0.716, 0.545

29
CO[C@H]1CC[C@H]2CC[C@@H](F)[C@@H]2C1
C 1.2114 -1.0301 -0.9928
H 2.6843 0.4978 0.7617
H 1.8374 1.3478 2.7799
H -2.1225 2.1817 -1.2316
C -1.2049 -0.3719 -1.3965
H -0.4594 -2.3689 -1.2632
C -0.0171 0.4192 2.2326
C -0.0813 0.2526 0.7310
H 0.0082 -1.5154 -2.7310
H -0.5900 -0.3636 2.7349
H 1.9499 -1.8150 -1.1664
H 1.5937 -0.1130 -1.4464
F -0.5703 1.6281 2.6475
H 0.6411 -1.7421 0.9376
O -0.7932 0.8109 -2.0689
C -1.8128 1.7746 -2.1972
H -1.4104 2.5820 -2.8024
H 0.2676 1.1919 0.2867
H -2.1660 0.6296 0.2763
C 1.4795 0.3405 2.5744
C -0.1167 -1.4068 -1.6537
H 2.8856 -1.0447 1.5812
C 2.1597 -0.2739 1.3278
C -1.4050 -0.1320 0.1036
H -1.7737 -1.0589 0.5544
H -2.6899 1.3533 -2.6988
H 1.6481 -0.2554 3.4689
C 0.9944 -0.8017 0.4906
H -2.1477 -0.7168 -1.8403

CO[C@H]1C(=O)NC(=O)[C@H]1CC#N, C7H8N2O3

Vibrational wavenumbers, cm⁻¹: 41, 54, 103, 122, 141, 182, 213, 232, 269, 352, 372, 382, 446, 489, 613, 616, 639, 661, 737, 759, 855, 919, 929, 940, 998, 1065, 1117, 1166, 1192, 1196, 1218, 1250, 1265, 1300, 1341, 1355, 1372, 1381, 1400, 1473, 1484, 1501, 1521, 1807, 1850, 2300, 3028, 3057, 3067, 3088, 3107, 3142, 3161, 3619
Zero-point energy: 4.147 eV
Entropy at 298.15 K (vibrations below 60 cm^-1 counted as 60): 443.4 J/(mol K)
Rotational constants (GHz): 1.205, 0.866, 0.565

20
CO[C@H]1C(=O)NC(=O)[C@H]1CC#N
C -0.0619 1.1546 -0.1272
N -0.0593 0.2461 -2.2762
O -1.5917 1.9198 -1.8762
H -0.2995 -2.9875 1.3023
H -0.2502 0.1180 -3.2571
H -1.5722 2.3537 0.8116
C -0.3971 1.4392 2.2856
N 0.1764 1.4575 3.2891
C 0.8242 -0.5528 -1.5700
C 0.4471 -2.3644 0.8214
O -0.2043 -1.1401 0.5001
H 1.2716 -2.1804 1.5133
C -1.0686 1.4051 0.9878
H 0.8257 -2.8586 -0.0724
H 1.6190 -0.1653 0.4242
C -0.7096 1.1927 -1.5034
H -1.8174 0.6169 1.0032
C 0.6552 -0.1940 -0.0880
O 1.5249 -1.4100 -2.0414
H 0.6876 1.9495 -0.1268

C#CC[C@H]1C=C1N, C6H7N

Vibrational wavenumbers, cm⁻¹: 46, 121, 204, 302, 331, 392, 421, 471, 541, 561, 638, 641, 646, 736, 878, 951, 988, 1034, 1058, 1105, 1148, 1225, 1310, 1338, 1396, 1477, 1645, 1861, 2166, 3040, 3051, 3087, 3303, 3464, 3576, 3687
Zero-point energy: 3.028 eV
Entropy at 298.15 K (vibrations below 60 cm^-1 counted as 60): 357.1 J/(mol K)
Rotational constants (GHz): 4.820, 1.842, 1.404

14
C#CC[C@H]1C=C1N
C 0.6786 0.9452 -0.7693
H -1.5205 0.6817 -0.7347
H -1.6208 0.1865 1.7256
H 1.5677 -0.7019 -1.4821
C -0.7309 -0.0907 1.1577
C 0.2205 2.0002 -0.1612
C -0.7803 -1.5211 0.8526
C -0.8067 -2.6892 0.5515
N 1.5653 0.2990 -1.5741
H 0.1348 0.1143 1.7896
H 0.2805 3.0410 0.0871
H -0.8409 -3.7209 0.3052
H 2.4828 0.7051 -1.6390
C -0.6301 0.7509 -0.1090

O=C(O)c1cc(F)c[nH]1, C5H4FNO2

Vibrational wavenumbers, cm⁻¹: 96, 146, 158, 334, 378, 409, 532, 539, 572, 623, 652, 656, 725, 760, 788, 837, 975, 1004, 1106, 1131, 1188, 1264, 1334, 1409, 1462, 1493, 1541, 1633, 1783, 3283, 3290, 3663, 3782
Zero-point energy: 2.452 eV
Entropy at 298.15 K (vibrations below 60 cm^-1 counted as 60): 358.0 J/(mol K)
Rotational constants (GHz): 4.415, 1.019, 0.828

13
O=C(O)c1cc(F)c[nH]1
O 1.0834 0.9852 2.2015
H -1.9641 0.5131 -0.6592
H 1.4723 -1.9204 -1.7247
H -0.8218 2.1819 2.5544
H 1.9112 -0.6411 0.4415
F -1.1389 -1.3017 -2.6929
O -0.9977 1.7001 1.7371
C 0.1070 0.9762 1.4873
C 0.7797 -1.2517 -1.2497
C 0.0034 0.1861 0.2726
C -0.4945 -0.8703 -1.6086
C -1.0026 0.0339 -0.6654
N 1.0626 -0.5912 -0.0939